## Computed conformers (isolated molecules, atoms numbered as in the SMILES, hydrogens last, machine-learned potential, ±0.4 kJ/mol)

### CS(=O)(=O)[C@@H]1CCC[C@H](Br)N1

| conformer | shape | energy above the lowest (kJ/mol) |
| --- | --- | --- |
| 1 | C1-S2-C5-C6 60°; S2 on C5 equatorial; Br10 on C9 equatorial | 0.0 |
| 2 | C1-S2-C5-C6 -173°; S2 on C5 equatorial; Br10 on C9 equatorial | 2.3 |
| 3 | C1-S2-C5-C6 -76°; S2 on C5 equatorial; Br10 on C9 equatorial | 13.7 |
| 4 | C1-S2-C5-C6 -164°; hydrogen bond N11-H···O4 2.29 Å | 14.7 |
| 5 | C1-S2-C5-C6 171°; S2 on C5 equatorial; Br10 on C9 equatorial | 17.2 |

### CS(=O)(=O)[C@@]1(OC(F)(F)F)CO[C@@H]2CCCC[C@@H]21

| conformer | shape | energy above the lowest (kJ/mol) |
| --- | --- | --- |
| 1 | C1-S2-C5-O6 48°; S2-C5-O6-C7 111°; C5-O6-C7-F8 -174°; O12 on C13 axial; C5 on C18 equatorial | 0.0 |
| 2 | C1-S2-C5-O6 -62°; S2-C5-O6-C7 121°; C5-O6-C7-F8 63°; O12 on C13 axial; C5 on C18 equatorial | 3.3 |
| 3 | C1-S2-C5-O6 -74°; S2-C5-O6-C7 67°; C5-O6-C7-F8 27°; O12 on C13 axial; C5 on C18 equatorial | 13.9 |
| 4 | C1-S2-C5-O6 -73°; S2-C5-O6-C7 105°; C5-O6-C7-F8 68° | 15.1 |
| 5 | C1-S2-C5-O6 74°; S2-C5-O6-C7 -65°; C5-O6-C7-F8 95°; O12 on C13 axial; C5 on C18 equatorial | 16.1 |

### CS(=O)(=O)[C@@]1(OC(F)(F)F)CO[C@@H]2CCCC[C@H]21

| conformer | shape | energy above the lowest (kJ/mol) |
| --- | --- | --- |
| 1 | C1-S2-C5-O6 -53°; S2-C5-O6-C7 -69°; C5-O6-C7-F8 95°; O12 on C13 equatorial; C5 on C18 equatorial | 0.0 |
| 2 | C1-S2-C5-O6 55°; S2-C5-O6-C7 -122°; C5-O6-C7-F8 50°; O12 on C13 equatorial; C5 on C18 equatorial | 1.5 |
| 3 | C1-S2-C5-O6 47°; S2-C5-O6-C7 64°; C5-O6-C7-F8 30°; O12 on C13 equatorial; C5 on C18 equatorial | 5.3 |
| 4 | C1-S2-C5-O6 65°; S2-C5-O6-C7 -79°; C5-O6-C7-F8 -134°; O12 on C13 equatorial; C5 on C18 equatorial | 9.5 |
| 5 | C1-S2-C5-O6 -75°; S2-C5-O6-C7 63°; C5-O6-C7-F8 33°; O12 on C13 equatorial; C5 on C18 equatorial | 9.5 |

### O=C(NC(=O)c1nsc2c1[C@@H](Cl)CNC2)c1ccncn1

| conformer | shape | energy above the lowest (kJ/mol) |
| --- | --- | --- |
| 1 | O1-C2-N3-C4 -1°; C2-N3-C4-O5 -1°; N3-C4-C6-N7 19°; O1-C2-C16-C17 0° | 0.0 |
| 2 | O1-C2-N3-C4 -3°; C2-N3-C4-O5 -1°; N3-C4-C6-N7 18°; O1-C2-C16-C17 1° | 3.0 |
| 3 | O1-C2-N3-C4 0°; C2-N3-C4-O5 -161°; N3-C4-C6-N7 58°; O1-C2-C16-C17 -5° | 5.4 |

### CCO[C@@H]1CCCC[C@H]1SC

| conformer | shape | energy above the lowest (kJ/mol) |
| --- | --- | --- |
| 1 | C1-C2-O3-C4 180°; C2-O3-C4-C5 -86°; C8-C9-S10-C11 -151°; O3 on C4 equatorial; S10 on C9 equatorial | 0.0 |
| 2 | C1-C2-O3-C4 -173°; C2-O3-C4-C5 -72°; C8-C9-S10-C11 -75°; O3 on C4 axial; S10 on C9 axial | 3.9 |
| 3 | C1-C2-O3-C4 72°; C2-O3-C4-C5 -116°; C8-C9-S10-C11 -151°; O3 on C4 equatorial; S10 on C9 equatorial | 4.2 |
| 4 | C1-C2-O3-C4 -180°; C2-O3-C4-C5 -89°; C8-C9-S10-C11 -55°; O3 on C4 equatorial; S10 on C9 equatorial | 6.4 |
| 5 | C1-C2-O3-C4 84°; C2-O3-C4-C5 -149°; C8-C9-S10-C11 -160°; O3 on C4 axial; S10 on C9 axial | 7.6 |

### CO[C@@H](CBr)N=O

| conformer | shape | energy above the lowest (kJ/mol) |
| --- | --- | --- |
| 1 | C1-O2-C3-C4 160°; O2-C3-C4-Br5 -72°; O2-C3-N6-O7 1° | 0.0 |
| 2 | C1-O2-C3-C4 167°; O2-C3-C4-Br5 -180°; O2-C3-N6-O7 108° | 1.7 |
| 3 | C1-O2-C3-C4 171°; O2-C3-C4-Br5 -68°; O2-C3-N6-O7 165° | 1.7 |
| 4 | C1-O2-C3-C4 162°; O2-C3-C4-Br5 -168°; O2-C3-N6-O7 2° | 5.3 |
| 5 | C1-O2-C3-C4 -44°; O2-C3-C4-Br5 -60°; O2-C3-N6-O7 -1° | 7.4 |

13
CO[C@@H](CBr)N=O conformer 1, 0.0 kJ/mol
C -0.3174 1.4375 1.1893
O -0.6987 0.2854 0.4510
C 0.3102 -0.2449 -0.3126
C -0.0042 -1.6799 -0.6602
Br 0.1730 -2.8196 0.8920
N 0.5206 0.4482 -1.6524
O -0.2202 1.3774 -1.8273
H 0.5167 1.2012 1.8535
H -0.0437 2.2605 0.5305
H -1.1796 1.7233 1.7819
H 1.2944 -0.1691 0.1667
H -1.0317 -1.7638 -1.0007
H 0.6806 -2.0562 -1.4118

13
CO[C@@H](CBr)N=O conformer 2, 1.7 kJ/mol
C 0.6077 1.6121 -0.9149
O -0.0397 1.0053 0.1975
C -0.0270 -0.3855 0.1522
C -0.4521 -0.8794 1.5079
Br -0.4554 -2.8148 1.5322
N -1.0759 -0.7889 -0.8567
O -0.5958 -1.2106 -1.8787
H 0.6025 2.6800 -0.7248
H 1.6362 1.2561 -0.9977
H 0.0810 1.4066 -1.8469
H 0.9384 -0.7877 -0.1730
H 0.2409 -0.5445 2.2707
H -1.4607 -0.5488 1.7323

13
CO[C@@H](CBr)N=O conformer 3, 1.7 kJ/mol
C 0.0882 -0.9892 -1.7160
O -0.5455 -0.0513 -0.8602
C 0.1203 0.1077 0.3359
C -0.4793 1.2618 1.1019
Br -0.1080 2.9399 0.2175
N -0.0870 -1.1313 1.1876
O 0.6876 -1.1763 2.1099
H -0.4937 -1.0209 -2.6305
H 1.1085 -0.6712 -1.9428
H 0.1082 -1.9823 -1.2646
H 1.2025 0.2292 0.2114
H -1.5587 1.1609 1.1568
H -0.0432 1.3229 2.0930

13
CO[C@@H](CBr)N=O conformer 4, 5.3 kJ/mol
C -1.2782 1.1483 0.8970
O -0.4873 -0.0291 0.7978
C 0.3264 -0.0694 -0.3143
C 1.3961 -1.1144 -0.0585
Br 2.8146 -1.0191 -1.3675
N -0.3781 -0.4603 -1.5970
O -1.5582 -0.6410 -1.4499
H -1.7566 1.1152 1.8701
H -0.6449 2.0364 0.8355
H -2.0386 1.1835 0.1193
H 0.7808 0.9021 -0.5435
H 0.9804 -2.1165 -0.1005
H 1.8436 -0.9358 0.9116